# Conformers (calculated, gas phase, atoms numbered as in the SMILES, hydrogens last, ±0.004 eV)

## COC(=O)[C@@H]1C(=O)OC[C@@H]1CC(=O)O

conformer,shape,energy above the lowest (eV)
1,C1-O2-C3-O4 -3°; O2-C3-C5-C6 -109°; C9-C10-C11-C12 67°; C10-C11-C12-O13 0°; C11-C12-O14-H24 -180°,0.000
2,C1-O2-C3-O4 -1°; O2-C3-C5-C6 -138°; C9-C10-C11-C12 176°; C10-C11-C12-O13 -12°; C11-C12-O14-H24 178°,0.004
3,C1-O2-C3-O4 2°; O2-C3-C5-C6 -126°; C9-C10-C11-C12 171°; C10-C11-C12-O13 -8°; C11-C12-O14-H24 180°,0.006
4,C1-O2-C3-O4 -2°; O2-C3-C5-C6 58°; C9-C10-C11-C12 173°; C10-C11-C12-O13 -13°; C11-C12-O14-H24 177°,0.051
5,C1-O2-C3-O4 2°; O2-C3-C5-C6 36°; C9-C10-C11-C12 70°; C10-C11-C12-O13 2°; C11-C12-O14-H24 -180°,0.064

## COC(=O)[C@@H]1C(=O)OC[C@@H]1c1ccc(C#N)cc1

conformer,shape,energy above the lowest (eV)
1,C1-O2-C3-O4 1°; O2-C3-C5-C6 -139°; C9-C10-C11-C12 -40°,0.000
2,C1-O2-C3-O4 0°; O2-C3-C5-C6 -136°; C9-C10-C11-C12 139°,0.000
3,C1-O2-C3-O4 0°; O2-C3-C5-C6 55°; C9-C10-C11-C12 20°,0.038
4,C1-O2-C3-O4 -1°; O2-C3-C5-C6 31°; C9-C10-C11-C12 154°,0.042
5,C1-O2-C3-O4 2°; O2-C3-C5-C6 -157°; C9-C10-C11-C12 146°,0.076

## COC(=O)[C@@H]1C(=O)OC[C@H]1c1ccc(C#N)cc1

conformer,shape,energy above the lowest (eV)
1,C1-O2-C3-O4 -4°; O2-C3-C5-C6 -91°; C9-C10-C11-C12 -126°,0.000
2,C1-O2-C3-O4 3°; O2-C3-C5-C6 66°; C9-C10-C11-C12 59°,0.061
3,C1-O2-C3-O4 2°; O2-C3-C5-C6 53°; C9-C10-C11-C12 -145°,0.081

## COC(=O)[C@@H]1C(=O)OC[C@@H]1c1ccc(Cl)cc1

conformer,shape,energy above the lowest (eV)
1,C1-O2-C3-O4 1°; O2-C3-C5-C6 -139°; C9-C10-C11-C12 -41°,0.000
2,C1-O2-C3-O4 -2°; O2-C3-C5-C6 30°; C9-C10-C11-C12 153°,0.048
3,C1-O2-C3-O4 2°; O2-C3-C5-C6 -159°; C9-C10-C11-C12 145°,0.086

## COC(=O)[C@@H]1C(=O)OC[C@H]1c1ccc(Cl)cc1

conformer,shape,energy above the lowest (eV)
1,C1-O2-C3-O4 -4°; O2-C3-C5-C6 -92°; C9-C10-C11-C12 -127°,0.000
2,C1-O2-C3-O4 -3°; O2-C3-C5-C6 -101°; C9-C10-C11-C12 121°,0.043
3,C1-O2-C3-O4 3°; O2-C3-C5-C6 61°; C9-C10-C11-C12 124°,0.059

## COC(=O)[C@@H]1C(=O)OC[C@@H]1c1ccncc1

conformer,shape,energy above the lowest (eV)
1,C1-O2-C3-O4 1°; O2-C3-C5-C6 -141°; C9-C10-C11-C12 141°,0.000
2,C1-O2-C3-O4 -1°; O2-C3-C5-C6 57°; C9-C10-C11-C12 21°,0.034
3,C1-O2-C3-O4 -2°; O2-C3-C5-C6 31°; C9-C10-C11-C12 154°,0.048
4,C1-O2-C3-O4 1°; O2-C3-C5-C6 -158°; C9-C10-C11-C12 146°,0.088